Enthalpies of isomers, computed (gas phase, 298.15 K):

C7H17OP (±1.7 kJ/mol):

{"isomer": "COCC[P@H]C(C)(C)C", "enthalpy_above_the_lowest_of_these_kj_per_mol": 67.9}
{"isomer": "CC(C)(C)C[P@H]CCO", "enthalpy_above_the_lowest_of_these_kj_per_mol": 22.3}
{"isomer": "CP(C)CCCCCO", "enthalpy_above_the_lowest_of_these_kj_per_mol": 11.5}
{"isomer": "CC(C)C[C@H](O)P(C)C", "enthalpy_above_the_lowest_of_these_kj_per_mol": 0.0}

C7H4N6O3S (±3 kJ/mol):

{"isomer": "O=C(Cc1nnns1)c1cnc(C(=O)O)nn1", "enthalpy_above_the_lowest_of_these_kj_per_mol": 134.5}
{"isomer": "NC(=O)c1cncnc1OC(=O)c1nnns1", "enthalpy_above_the_lowest_of_these_kj_per_mol": 0.0}

C4H11ClNP (±1.4 kJ/mol):

{"isomer": "CN(C)[P@H]CCCl", "enthalpy_above_the_lowest_of_these_kj_per_mol": 71.5}
{"isomer": "CP(C)[C@H](N)CCl", "enthalpy_above_the_lowest_of_these_kj_per_mol": 26.1}
{"isomer": "CP(C)[C@H](Cl)CN", "enthalpy_above_the_lowest_of_these_kj_per_mol": 22.9}
{"isomer": "CP(C)C[C@H](N)Cl", "enthalpy_above_the_lowest_of_these_kj_per_mol": 0.0}

C14H23BrN2O2 (±1.2 kJ/mol):

{"isomer": "CC/C(=N/[C@H]1CC[C@@H](O)C[C@@]1(Br)NC(C)=O)C1CC1", "enthalpy_above_the_lowest_of_these_kj_per_mol": 20.6}
{"isomer": "CC/C(=N/[C@H]1CC[C@H](O)C[C@]1(Br)NC(C)=O)C1CC1", "enthalpy_above_the_lowest_of_these_kj_per_mol": 8.1}
{"isomer": "CC/C(=N\\[C@H]1CC[C@H](O)C[C@]1(Br)NC(C)=O)C1CC1", "enthalpy_above_the_lowest_of_these_kj_per_mol": 3.1}
{"isomer": "CC/C(=N\\[C@H]1CC[C@H](O)C[C@@]1(Br)NC(C)=O)C1CC1", "enthalpy_above_the_lowest_of_these_kj_per_mol": 0.0}

C10H20F2N2O (±1 kJ/mol):

{"isomer": "NC[C@H]1CC[C@@H](C(F)F)CN(CCO)C1", "enthalpy_above_the_lowest_of_these_kj_per_mol": 10.4}
{"isomer": "NC[C@H]1CC[C@H](C(F)F)CN(CCO)C1", "enthalpy_above_the_lowest_of_these_kj_per_mol": 0.0}

C5H9NO3 (±0.8 kJ/mol):

{"isomer": "O=[N+]([O-])[C@H]1C[C@H]1CCO", "enthalpy_above_the_lowest_of_these_kj_per_mol": 4.0}
{"isomer": "O=[N+]([O-])[C@H]1C[C@@H]1CCO", "enthalpy_above_the_lowest_of_these_kj_per_mol": 0.0}

C3H5BrS (±0.6 kJ/mol):

{"isomer": "S[C@H]1C[C@H]1Br", "enthalpy_above_the_lowest_of_these_kj_per_mol": 6.3}
{"isomer": "S[C@H]1C[C@@H]1Br", "enthalpy_above_the_lowest_of_these_kj_per_mol": 0.0}

C13H15F3N2O4S (±4 kJ/mol):

{"isomer": "O=S(=O)(c1ccoc1C(F)(F)F)[C@H]1C[C@H]2NCC[C@@]2(/C=N/O)C1", "enthalpy_above_the_lowest_of_these_kj_per_mol": 138.6}
{"isomer": "C#C[C@]1(C)O[C@H](C(F)(F)F)[C@@H]2[C@@H](S)CN(C=O)[C@]2(C(=O)NC)O1", "enthalpy_above_the_lowest_of_these_kj_per_mol": 0.0}